Computed bond dissociation enthalpy by substituent (gas phase, 298.15 K, ±2 kJ/mol)

| substituent | molecule | product | bond dissociation enthalpy (kJ/mol) |
| --- | --- | --- | --- |
| benzyl | COCNc1cccc(Cc2ccccc2)c1 | COCNc1[c]c(Cc2ccccc2)ccc1 + [H] | 466.5 |
| carbamoyl | COCNc1cccc(C(N)=O)c1 | COCNc1[c]c(C(N)=O)ccc1 + [H] | 466.6 |
| tert-butyl | COCNc1cccc(C(C)(C)C)c1 | COCNc1[c]c(C(C)(C)C)ccc1 + [H] | 468.1 |
| dimethylamino | COCNc1cccc(N(C)C)c1 | COCNc1[c]c(N(C)C)ccc1 + [H] | 469.3 |
| acetamido | COCNc1cccc(NC(C)=O)c1 | COCNc1[c]c(NC(C)=O)ccc1 + [H] | 469.6 |
| methylthio | COCNc1cccc(SC)c1 | COCNc1[c]c(SC)ccc1 + [H] | 470.5 |
| acetyl | COCNc1cccc(C(C)=O)c1 | COCNc1[c]c(C(C)=O)ccc1 + [H] | 471.2 |
| isopropyl | COCNc1cccc(C(C)C)c1 | COCNc1[c]c(C(C)C)ccc1 + [H] | 471.3 |
| vinyl | C=Cc1cccc(NCOC)c1 | C=Cc1[c]c(NCOC)ccc1 + [H] | 471.8 |
| phenyl | COCNc1cccc(-c2ccccc2)c1 | COCNc1[c]c(-c2ccccc2)ccc1 + [H] | 472.1 |
| ethyl | CCc1cccc(NCOC)c1 | CCc1[c]c(NCOC)ccc1 + [H] | 472.3 |
| H | COCNc1ccccc1 | COCNc1[c]cccc1 + [H] | 472.5 |
| aminomethyl | COCNc1cccc(CN)c1 | COCNc1[c]c(CN)ccc1 + [H] | 472.6 |
| methyl | COCNc1cccc(C)c1 | COCNc1[c]c(C)ccc1 + [H] | 472.6 |
| methoxy | COCNc1cccc(OC)c1 | COCNc1[c]c(OC)ccc1 + [H] | 473.3 |
| cyclopropyl | COCNc1cccc(C2CC2)c1 | COCNc1[c]c(C2CC2)ccc1 + [H] | 474.0 |
| acetoxy | COCNc1cccc(OC(C)=O)c1 | COCNc1[c]c(OC(C)=O)ccc1 + [H] | 475.7 |
| hydroxymethyl | COCNc1cccc(CO)c1 | COCNc1[c]c(CO)ccc1 + [H] | 476.1 |
| mercapto | COCNc1cccc(S)c1 | COCNc1[c]c(S)ccc1 + [H] | 476.6 |
| amino | COCNc1cccc(N)c1 | COCNc1[c]c(N)ccc1 + [H] | 476.6 |
| methoxycarbonyl | COCNc1cccc(C(=O)OC)c1 | COCNc1[c]c(C(=O)OC)ccc1 + [H] | 476.9 |
| ethynyl | C#Cc1cccc(NCOC)c1 | C#Cc1[c]c(NCOC)ccc1 + [H] | 478.3 |
| bromo | COCNc1cccc(Br)c1 | COCNc1[c]c(Br)ccc1 + [H] | 478.3 |
| formyl | COCNc1cccc(C=O)c1 | COCNc1[c]c(C=O)ccc1 + [H] | 478.6 |
| carboxy | COCNc1cccc(C(=O)O)c1 | COCNc1[c]c(C(=O)O)ccc1 + [H] | 478.8 |
| trifluoromethyl | COCNc1cccc(C(F)(F)F)c1 | COCNc1[c]c(C(F)(F)F)ccc1 + [H] | 478.9 |
| hydroxy | COCNc1cccc(O)c1 | COCNc1[c]c(O)ccc1 + [H] | 479.1 |
| methylsulfonyl | COCNc1cccc(S(C)(=O)=O)c1 | COCNc1[c]c(S(C)(=O)=O)ccc1 + [H] | 479.7 |
| chloro | COCNc1cccc(Cl)c1 | COCNc1[c]c(Cl)ccc1 + [H] | 480.4 |
| cyano | COCNc1cccc(C#N)c1 | COCNc1[c]c(C#N)ccc1 + [H] | 480.6 |
| fluoro | COCNc1cccc(F)c1 | COCNc1[c]c(F)ccc1 + [H] | 484.9 |
| nitro | COCNc1cccc([N+](=O)[O-])c1 | COCNc1[c]c([N+](=O)[O-])ccc1 + [H] | 484.9 |